Geometry, computed (isolated molecules, Å, at the energy minimum)

C=C/C=C(/C(C)=O)C(=O)Cc1ccccc1, C14H14O2

30
C=C/C=C(/C(C)=O)C(=O)Cc1ccccc1 C14H14O2
C 1.584 0.878 3.542
C 0.568 0.405 2.807
C 0.781 -0.615 1.801
C -0.151 -1.152 0.984
C 0.203 -2.201 -0.005
C 1.655 -2.529 -0.248
O -0.676 -2.798 -0.602
C -1.585 -0.700 1.038
O -2.166 -0.590 2.096
C -2.246 -0.311 -0.273
C -1.345 0.558 -1.112
C -1.058 1.861 -0.699
C -0.199 2.666 -1.436
C 0.386 2.178 -2.600
C 0.106 0.883 -3.020
C -0.754 0.077 -2.279
H 2.591 0.503 3.411
H 1.430 1.641 4.290
H -0.437 0.772 2.961
H 1.807 -0.951 1.696
H 1.706 -3.286 -1.025
H 2.203 -1.641 -0.559
H 2.122 -2.914 0.658
H -3.169 0.205 -0.013
H -2.491 -1.227 -0.807
H -1.514 2.244 0.206
H 0.010 3.674 -1.105
H 1.052 2.804 -3.177
H 0.552 0.499 -3.927
H -0.967 -0.933 -2.603

Rotational constants (GHz): 0.637, 0.440, 0.381

C=C/C=C(\C(C)=O)C(=O)Cc1ccccc1, C14H14O2

30
C=C/C=C(\C(C)=O)C(=O)Cc1ccccc1 C14H14O2
C 0.054 4.625 1.212
C 0.201 3.295 1.280
C -0.809 2.384 0.779
C -0.738 1.039 0.782
C 0.450 0.300 1.325
C 1.745 0.398 0.565
O 0.335 -0.384 2.322
C -1.940 0.271 0.309
O -2.903 0.848 -0.151
C -1.891 -1.241 0.381
C -0.786 -1.783 -0.495
C -0.670 -1.353 -1.819
C 0.358 -1.824 -2.628
C 1.282 -2.733 -2.123
C 1.170 -3.170 -0.807
C 0.144 -2.693 0.002
H -0.832 5.064 0.772
H 0.809 5.295 1.594
H 1.090 2.882 1.740
H -1.728 2.821 0.402
H 2.558 0.005 1.169
H 1.645 -0.204 -0.342
H 1.949 1.420 0.252
H -1.720 -1.544 1.413
H -2.864 -1.605 0.057
H -1.388 -0.645 -2.215
H 0.437 -1.482 -3.650
H 2.082 -3.099 -2.750
H 1.885 -3.875 -0.407
H 0.075 -3.012 1.034

Rotational constants (GHz): 0.902, 0.358, 0.327

C=C/C=C(/C(C)=O)C(=O)OC, C8H10O3

21
C=C/C=C(/C(C)=O)C(=O)OC C8H10O3
C -3.367 1.093 0.493
C -2.073 0.752 0.568
C -1.446 -0.026 -0.479
C -0.171 -0.459 -0.553
C 0.216 -1.284 -1.751
C 1.667 -1.617 -1.964
O -0.633 -1.637 -2.544
C 0.844 -0.225 0.507
O 1.601 -1.073 0.913
O 0.840 1.035 0.969
C 1.788 1.281 2.017
H -3.842 1.671 1.271
H -3.972 0.800 -0.355
H -1.479 1.059 1.416
H -2.084 -0.331 -1.303
H 2.287 -0.727 -1.857
H 1.783 -2.040 -2.956
H 1.999 -2.325 -1.207
H 1.583 0.637 2.869
H 1.661 2.324 2.281
H 2.797 1.091 1.663

Rotational constants (GHz): 1.115, 1.032, 0.567

C=C/C=C(/C(C)=O)C(=O)OC(C)=O, C9H10O4

23
C=C/C=C(/C(C)=O)C(=O)OC(C)=O C9H10O4
C 0.270 2.213 3.254
C 0.113 1.962 1.947
C 0.615 0.735 1.363
C 0.518 0.341 0.075
C 1.085 -0.958 -0.380
C 1.654 -1.904 0.645
O 1.094 -1.245 -1.563
C -0.106 1.245 -0.937
O 0.088 2.425 -0.982
O -0.900 0.686 -1.910
C -1.577 -0.491 -1.687
C -1.894 -1.154 -2.984
O -1.869 -0.873 -0.591
H -0.107 3.121 3.700
H 0.783 1.514 3.902
H -0.385 2.674 1.307
H 1.094 0.058 2.059
H 0.887 -2.186 1.366
H 2.478 -1.446 1.189
H 2.012 -2.787 0.126
H -2.306 -0.431 -3.683
H -2.587 -1.970 -2.816
H -0.960 -1.530 -3.399

Rotational constants (GHz): 1.149, 0.613, 0.497